**Geometry, computed (gas phase, Å, at the energy minimum)**

26
C8H14O4
H -1.087 -0.181 1.710
H 1.090 -2.258 1.230
H 1.772 0.574 3.142
H 2.316 1.514 1.736
H -1.582 -2.418 2.742
C -0.555 0.207 -2.154
H -1.220 -3.193 1.194
O 0.142 1.624 -4.054
C -1.583 -2.279 1.662
C 1.555 0.831 2.101
H -1.426 -0.299 -2.574
H -2.607 -2.108 1.338
H 0.313 -0.404 -2.399
O 1.613 -0.321 1.283
C 0.918 2.148 -2.968
C -0.404 1.581 -2.735
C -0.710 0.252 -0.657
O -0.821 1.262 -0.009
C -0.706 -1.108 1.287
H 1.792 1.563 -2.710
H 1.046 3.222 -2.975
H 0.583 1.322 2.038
O -0.730 -0.990 -0.148
H -1.228 2.264 -2.569
C 0.739 -1.339 1.700
H 0.780 -1.466 2.789
SMILES: COC[C@H](C)OC(=O)C[C@H]1CO1

26
C7H15NO3
H -3.488 -2.264 2.638
H -1.668 0.054 -0.777
H -2.368 -2.275 -1.380
C -1.370 -1.912 -1.614
H -1.353 -1.553 -2.641
H -0.684 -0.415 1.427
H 3.497 2.764 -1.190
C -2.450 -1.995 2.464
C -1.007 -0.802 -0.661
C -1.019 -1.240 0.790
H -0.331 -2.085 0.924
H 2.198 0.931 -2.150
N 2.506 2.848 0.633
C 0.668 0.879 -0.697
O 0.339 -0.391 -0.986
H -1.811 -2.855 2.685
H 1.818 3.275 -1.353
O -2.336 -1.613 1.113
H -0.665 -2.738 -1.521
H 2.736 0.483 -0.540
H 1.552 2.881 0.969
O -0.090 1.672 -0.194
C 2.489 2.605 -0.806
H -2.174 -1.172 3.130
C 2.092 1.169 -1.091
H 2.919 3.749 0.829
SMILES: COC[C@H](C)OC(=O)CCN

24
C7H14O3
H -0.879 1.643 -3.486
C -1.719 1.006 -3.194
C 1.871 -1.769 0.240
O 1.042 1.251 0.010
H 2.861 -2.203 0.379
H 1.155 -2.578 0.099
H -1.434 2.023 1.133
H -2.652 1.550 -3.372
O -1.609 0.610 -1.847
H 2.186 -0.119 1.576
C 1.495 -0.953 1.458
H -2.588 2.221 -1.008
H -0.843 2.439 -1.276
C -1.326 1.210 0.413
O 0.170 -0.397 1.272
C 1.421 -1.777 2.721
H -1.712 0.104 -3.799
H 1.887 -1.147 -0.651
H 0.702 -2.586 2.604
H 1.119 -1.163 3.567
H 2.397 -2.210 2.936
C -1.614 1.721 -0.978
H -2.021 0.419 0.685
C 0.092 0.707 0.517
SMILES: COCCC(=O)OC(C)C

30
C9H16O5
H 2.727 0.546 1.940
H 3.266 1.148 -1.714
H 3.960 0.956 0.745
H 0.206 1.646 -5.268
H -1.832 -0.099 0.237
C 0.371 0.832 -4.572
O -3.357 -0.855 2.198
H -0.574 0.435 -4.212
C -1.358 -0.088 1.218
C 2.906 1.064 1.002
C 2.044 0.475 -0.092
C 2.216 1.184 -1.416
H -1.815 -2.136 1.695
O 1.084 -0.630 -2.527
H -5.077 -1.535 3.006
O 1.114 1.399 -3.486
H -1.519 -1.119 3.105
H 2.235 -0.590 -0.208
H -3.638 -1.820 4.010
C 0.117 -0.309 1.035
O 0.751 -1.208 1.526
C 1.410 0.529 -2.508
H -3.923 -2.813 2.564
H -1.517 0.909 1.630
C -1.978 -1.137 2.111
C -4.027 -1.809 2.987
H 0.938 0.032 -5.040
H 2.686 2.123 1.130
O 0.647 0.637 0.240
H 1.936 2.233 -1.335
SMILES: COCCC(=O)O[C@H](C)CC(=O)OC

34
C11H20O3
H -3.348 -1.040 1.504
H -0.413 0.342 -1.506
O -0.845 -1.267 2.232
H -4.630 -0.904 -1.112
C 1.505 -0.274 1.392
H 3.348 -0.248 0.344
C 1.794 -0.052 -1.119
H 3.105 1.363 -2.130
C 2.579 0.434 -2.357
H 0.602 1.768 -1.225
H 3.058 -0.607 2.834
H -2.398 1.017 2.547
H 2.322 1.000 2.918
C 1.225 0.722 -3.043
C 2.119 -0.059 2.758
H -4.098 0.444 0.871
C -2.071 0.684 1.561
O 0.261 0.464 1.310
C 2.368 0.230 0.254
H 2.525 1.306 0.375
H 0.882 -0.142 -3.610
H -3.730 -2.288 -0.449
H -3.243 -1.571 -2.001
C 0.583 0.759 -1.639
C -3.168 -0.133 0.918
H 1.268 -1.328 1.250
H 1.584 -1.121 -1.219
C -0.837 -0.163 1.747
H 3.269 -0.258 -2.836
H -1.838 1.557 0.956
O -2.738 -0.472 -0.383
H 1.449 -0.415 3.537
H 1.149 1.609 -3.667
C -3.638 -1.355 -1.012
SMILES: COCCC(=O)O[C@H](C)CC1CCC1